Calculated conformers (isolated molecules, atoms numbered as in the SMILES, hydrogens last, from a machine-learned potential, ±0.1 kcal/mol):

C=C[C@@H](N)OC(=O)C[N+](=O)[O-]:

conformer  shape                                                                                     energy above the lowest (kcal/mol)
1          C1-C2-C3-N4 -116°; C2-C3-N4-H16 59°; C2-C3-O5-C6 91°; C3-O5-C6-O7 4°; O5-C6-C8-N9 19°     0.00
2          C1-C2-C3-N4 135°; C2-C3-N4-H16 179°; C2-C3-O5-C6 86°; C3-O5-C6-O7 1°; O5-C6-C8-N9 -10°    0.40
3          C1-C2-C3-N4 137°; C2-C3-N4-H16 180°; C2-C3-O5-C6 86°; C3-O5-C6-O7 3°; O5-C6-C8-N9 -174°   0.87
4          C1-C2-C3-N4 14°; C2-C3-N4-H16 -177°; C2-C3-O5-C6 83°; C3-O5-C6-O7 -3°; O5-C6-C8-N9 -120°  1.36

C=C[C@@H](N)OC(=O)Cc1ccc(C#N)cc1:

conformer  shape                                                                                    energy above the lowest (kcal/mol)
1          C1-C2-C3-N4 128°; C2-C3-N4-H21 -179°; C2-C3-O5-C6 164°; C3-O5-C6-O7 4°; O5-C6-C8-C9 78°  0.00
2          C1-C2-C3-N4 15°; C2-C3-N4-H21 60°; C2-C3-O5-C6 79°; C3-O5-C6-O7 2°; O5-C6-C8-C9 85°      0.26
3          C1-C2-C3-N4 13°; C2-C3-N4-H21 -178°; C2-C3-O5-C6 83°; C3-O5-C6-O7 -4°; O5-C6-C8-C9 -79°  0.33
4          C1-C2-C3-N4 14°; C2-C3-N4-H21 -177°; C2-C3-O5-C6 80°; C3-O5-C6-O7 -1°; O5-C6-C8-C9 180°  0.99
5          C1-C2-C3-N4 -118°; C2-C3-N4-H21 60°; C2-C3-O5-C6 86°; C3-O5-C6-O7 2°; O5-C6-C8-C9 -173°  1.28

C=C[C@@H](NC(C)=O)OC(=O)CC#CC:

conformer  shape                                                                                       energy above the lowest (kcal/mol)
1          C1-C2-C3-N4 -116°; C2-C3-N4-C5 -159°; C3-N4-C5-C6 -173°; C2-C3-O8-C9 92°; C3-O8-C9-O10 -6°  0.00
2          C1-C2-C3-N4 16°; C2-C3-N4-C5 -168°; C3-N4-C5-C6 18°; C2-C3-O8-C9 91°; C3-O8-C9-O10 -9°      0.15
3          C1-C2-C3-N4 131°; C2-C3-N4-C5 -160°; C3-N4-C5-C6 -174°; C2-C3-O8-C9 87°; C3-O8-C9-O10 0°    0.28
4          C1-C2-C3-N4 132°; C2-C3-N4-C5 -172°; C3-N4-C5-C6 15°; C2-C3-O8-C9 96°; C3-O8-C9-O10 -6°     0.34
5          C1-C2-C3-N4 134°; C2-C3-N4-C5 -165°; C3-N4-C5-C6 14°; C2-C3-O8-C9 89°; C3-O8-C9-O10 2°      1.07

C=C[C@@H](NC(C)=O)OC(=O)CCOC:

conformer  shape                                                                                       energy above the lowest (kcal/mol)
1          C1-C2-C3-N4 -120°; C2-C3-N4-C5 -157°; C3-N4-C5-C6 -172°; C2-C3-O8-C9 88°; C3-O8-C9-O10 -1°  0.00
2          C1-C2-C3-N4 134°; C2-C3-N4-C5 -170°; C3-N4-C5-C6 21°; C2-C3-O8-C9 96°; C3-O8-C9-O10 -6°     0.76
3          C1-C2-C3-N4 17°; C2-C3-N4-C5 -156°; C3-N4-C5-C6 -170°; C2-C3-O8-C9 84°; C3-O8-C9-O10 -4°    1.25
4          C1-C2-C3-N4 -122°; C2-C3-N4-C5 -162°; C3-N4-C5-C6 15°; C2-C3-O8-C9 94°; C3-O8-C9-O10 -1°    1.89
5          C1-C2-C3-N4 -140°; C2-C3-N4-C5 -156°; C3-N4-C5-C6 16°; C2-C3-O8-C9 -70°; C3-O8-C9-O10 -1°   2.74

C=C[C@@H](NC(C)=O)OC(=O)Cc1ccc(Cl)cc1:

conformer  shape                                                                                         energy above the lowest (kcal/mol)
1          C1-C2-C3-N4 -120°; C2-C3-N4-C5 -164°; C3-N4-C5-C6 -173°; C2-C3-O8-C9 111°; C3-O8-C9-O10 -12°  0.00
2          C1-C2-C3-N4 124°; C2-C3-N4-C5 -134°; C3-N4-C5-C6 -179°; C2-C3-O8-C9 -68°; C3-O8-C9-O10 -1°    0.54
3          C1-C2-C3-N4 20°; C2-C3-N4-C5 -158°; C3-N4-C5-C6 -171°; C2-C3-O8-C9 81°; C3-O8-C9-O10 -2°      0.76
4          C1-C2-C3-N4 131°; C2-C3-N4-C5 -162°; C3-N4-C5-C6 -172°; C2-C3-O8-C9 85°; C3-O8-C9-O10 2°      0.93
5          C1-C2-C3-N4 17°; C2-C3-N4-C5 -158°; C3-N4-C5-C6 -171°; C2-C3-O8-C9 85°; C3-O8-C9-O10 -5°      1.55

C=C[C@@H](NC(C)=O)OC(C)=O:

conformer  shape                                                                                        energy above the lowest (kcal/mol)
1          C1-C2-C3-N4 122°; C2-C3-N4-C5 -134°; C3-N4-C5-C6 -180°; C2-C3-O8-C9 -68°; C3-O8-C9-C10 179°  0.00
2          C1-C2-C3-N4 -116°; C2-C3-N4-C5 -159°; C3-N4-C5-C6 -171°; C2-C3-O8-C9 91°; C3-O8-C9-C10 175°  0.76
3          C1-C2-C3-N4 16°; C2-C3-N4-C5 -157°; C3-N4-C5-C6 -173°; C2-C3-O8-C9 83°; C3-O8-C9-C10 176°    0.86
4          C1-C2-C3-N4 113°; C2-C3-N4-C5 52°; C3-N4-C5-C6 169°; C2-C3-O8-C9 165°; C3-O8-C9-C10 -180°    1.11
5          C1-C2-C3-N4 -120°; C2-C3-N4-C5 -161°; C3-N4-C5-C6 15°; C2-C3-O8-C9 101°; C3-O8-C9-C10 -179°  1.77